Deprotonation enthalpies (computed, isolated molecules, 298.15 K, machine-learned potential, ±2 kJ/mol)

**C=Cc1cocc1CN**

{"ion_formed": "C=Cc1cocc1C[NH-]", "atom": "N", "deprotonation_enthalpy_kj_per_mol": 1624.3}

**C=Cc1cocc1N**

{"ion_formed": "C=Cc1cocc1[NH-]", "atom": "N", "deprotonation_enthalpy_kj_per_mol": 1543.7}